# Reaction thermochemistry (calculated, gas phase, 298.15 K, ±0.7 kcal/mol)

reaction	type	reaction enthalpy (kcal/mol)	ΔG (kcal/mol)
O=C(O)c1cccc(O)c1Cl + ClCl = O=C(O)c1cc(Cl)cc(O)c1Cl + Cl	chlorination of the aromatic ring	-28.1	-27.6